# Reaction enthalpies from bond strengths (computed, gas phase, 298.15 K, bond dissociation enthalpies in kJ/mol, from a machine-learned potential, ±1.8 kJ/mol)

Fc1cc(Br)no1 + [H][H] → Brc1ccon1 + F
Broken: C-F in Fc1cc(Br)no1 539.4, H-H in [H][H] 435.4
Formed: C-H in Brc1ccon1 496.5, F-H in F 570.3
ΔH = 974.8 - 1066.8 = -92.0 kJ/mol